# Computed geometry (gas phase, Å, at the energy minimum)

## C#Cc1cc(C=C)nc(N(C)C)n1, C10H11N3

Rotational constants (GHz): 0.876, 0.752, 0.407

24
C10H11N3
C -3.068 -0.917 1.812
C -2.671 0.286 1.393
C 0.900 -2.674 -0.137
H -3.992 -1.039 2.357
H -0.170 -2.846 -0.176
C -1.060 1.809 0.286
C -1.424 0.515 0.649
H -1.668 2.665 0.529
H -2.466 -1.791 1.612
C 2.564 -1.180 -1.185
C 0.612 3.254 -0.773
N 1.214 -1.375 -0.693
H 1.223 -2.762 0.905
H 1.410 -3.430 -0.728
C 0.150 1.948 -0.389
N 0.928 0.913 -0.701
H 3.274 -1.018 -0.369
H 1.291 5.339 -1.351
H 2.860 -2.069 -1.736
C 0.467 -0.298 -0.330
N -0.664 -0.540 0.351
H 2.596 -0.318 -1.841
C 0.966 4.365 -1.078
H -3.271 1.164 1.594

## C#Cc1cc(CC)nc(C(=O)O)n1, C9H8N2O2

Rotational constants (GHz): 0.791, 0.774, 0.404

21
C9H8N2O2
C 0.551 0.251 0.687
C -1.295 -4.016 -0.755
C 1.066 0.881 1.943
C -0.890 -2.883 -0.682
O -0.472 0.671 -3.830
H -0.015 2.728 1.667
C 0.082 -1.060 0.649
C 0.028 1.316 -2.770
H 0.521 2.451 3.329
N -0.414 -0.771 -1.659
H 0.090 -1.689 1.526
N 0.537 1.021 -0.408
H 1.204 0.116 2.707
H 2.040 1.317 1.722
C 0.057 0.466 -1.512
C 0.119 1.973 2.438
O 0.412 2.447 -2.811
H -1.654 -5.013 -0.834
H -0.858 1.557 2.686
C -0.399 -1.543 -0.563
H -0.708 -0.222 -3.530

## C#Cc1cc(CN)nc(C(C)C)n1, C10H13N3

Rotational constants (GHz): 0.784, 0.711, 0.413

26
C10H13N3
C -0.965 1.577 0.215
H 1.872 -1.564 -0.845
H -2.229 1.196 1.922
H -0.788 -3.064 1.660
N 0.003 1.133 -0.590
C 1.083 -0.708 -2.653
C -1.300 -1.348 2.594
H -0.495 -1.377 3.331
C -1.989 3.966 -0.249
H 0.240 -1.395 -2.715
C -1.510 2.877 -0.054
N 0.099 -0.880 0.677
N -1.584 -2.713 2.179
C -0.872 -0.426 1.478
H -2.177 -0.935 3.092
H 0.762 0.265 -3.023
C 0.495 -0.082 -0.318
H 2.522 1.347 -1.499
H 1.876 -1.081 -3.301
H -2.366 -2.719 1.536
H 3.601 -0.027 -1.784
C -1.444 0.821 1.283
C 2.798 0.352 -1.152
H -2.401 4.928 -0.433
C 1.592 -0.580 -1.220
H 3.176 0.436 -0.133

## C#Cc1cc(Cc2ccccc2)nc(C(C)C)n1, C16H16N2

Rotational constants (GHz): 0.782, 0.221, 0.191

34
C16H16N2
C -1.530 -0.865 0.264
H -1.079 -2.266 -3.767
H -4.722 -0.977 2.138
C -0.088 -1.774 -1.234
H -0.617 -3.969 -3.835
C 0.555 4.366 2.673
H 2.503 0.800 0.106
C -2.772 -0.928 0.981
H -1.797 -3.418 -2.637
H 1.701 1.700 -1.156
C 0.548 3.517 0.418
C 0.539 -4.168 -1.357
C 0.518 0.202 -0.262
H 0.276 3.630 -0.624
C 0.247 -2.907 -2.168
C -0.664 0.210 0.462
C 1.238 2.376 0.825
H 1.366 -4.010 -0.665
H 2.124 1.367 2.498
C 1.246 3.234 3.089
H 0.800 -4.991 -2.021
N -1.251 -1.862 -0.578
H -0.342 -4.454 -0.782
C 0.208 4.507 1.333
H 1.525 3.120 4.127
H -0.911 1.004 1.149
H 1.148 -2.607 -2.701
C 1.585 2.247 2.170
C -3.807 -0.947 1.601
H 0.291 5.135 3.385
H -0.325 5.387 1.001
N 0.806 -0.791 -1.114
C -0.882 -3.152 -3.164
C 1.562 1.287 -0.156

## C#Cc1cc(OC(C)=O)nc(C#C)n1, C10H6N2O2

Rotational constants (GHz): 0.893, 0.507, 0.334

20
C10H6N2O2
C -0.959 0.148 0.255
H 2.928 3.000 0.807
C 1.729 -4.104 -1.443
C 1.916 3.323 1.040
H -1.506 1.012 0.591
C 0.384 -1.994 -0.597
H 1.750 4.338 0.702
O 0.038 2.731 -0.349
H 1.791 3.262 2.120
C -3.039 -1.052 -0.206
O 1.214 1.112 0.717
C -1.607 -0.996 -0.197
N -0.945 -2.079 -0.630
H 2.266 -4.953 -1.785
C 1.117 -3.141 -1.056
C 0.428 0.098 0.232
H -5.305 -1.101 -0.197
N 1.112 -0.947 -0.183
C -4.244 -1.070 -0.198
C 0.933 2.413 0.377

## C#Cc1cc(S)nc(C(C)C)n1, C9H10N2S

Rotational constants (GHz): 0.857, 0.680, 0.413

22
C9H10N2S
H 0.405 -3.558 0.320
H -0.822 -1.330 -2.436
H -0.524 -2.324 1.184
C -0.636 1.564 0.786
C -2.650 2.508 2.207
H 1.294 -1.799 -1.213
N -0.651 0.266 0.451
C 0.395 2.417 0.415
H -1.751 -1.738 -0.989
H 1.241 -2.297 1.232
C 0.385 -0.173 -0.265
C -0.828 -1.937 -1.532
C 0.378 -1.628 -0.648
C 1.423 1.849 -0.332
H 3.392 1.847 -1.467
C -1.738 2.061 1.558
C 0.378 -2.505 0.601
H -3.460 2.890 2.778
H -0.816 -2.987 -1.825
S 2.765 2.852 -0.845
H 0.391 3.459 0.694
N 1.428 0.562 -0.675